Computed enthalpies of isomers (gas phase, 298.15 K):

C4H7ClF2N2O (±0.02 eV)

isomer: ΔH relative to the lowest isomer listed (eV)
N[C@H](Cl)C(=O)NCC(F)F: 0.000
N[C@H](C(=O)NCCl)C(F)F: 0.020

C4H7FO (±0.007 eV)

C/C(=C\O)CF: 0.005
C/C(=C/O)CF: 0.000

C9H11O4P (±0.01 eV)

O=P(O)(O)O/C=C\Cc1ccccc1: 0.000
O=P(O)(O)O/C=C/Cc1ccccc1: 0.103

C3H7N3S (±0.014 eV)

CSCCN=[N+]=[N-]: 0.783
C=CNC(=S)NN: 0.000
CS[C@H](C)N=[N+]=[N-]: 0.618
C[C@H](CS)N=[N+]=[N-]: 0.535
CSN1CCN=N1: 0.946